**Tautomers, computed (isolated molecules, 298.15 K, from a machine-learned potential, ±0.5 kcal/mol)**

tautomer A,tautomer B,ΔH (A to B) (kcal/mol),ΔG (A to B) (kcal/mol)
CC(C)c1cccnc1C(=N)O,CC(C)c1cccnc1C(N)=O,-11.2,-11.6
CC(=O)CNC(O)=NC=[N+]([O-])O,CC(=O)CNC(=O)NC[N+](=O)[O-],-17.4,-18.1
C=C(O)CN=C(O)NC=[N+]([O-])O,CC(=O)CNC(=O)NC[N+](=O)[O-],-38.8,-39.9
CC(O)=CNC(O)=NC=[N+]([O-])O,CC(=O)CNC(=O)NC[N+](=O)[O-],-26.1,-28.1
C=C(O)CNC(O)=NC[N+](=O)[O-],CC(=O)CNC(=O)NC[N+](=O)[O-],-28.0,-29.5
O=C(O)c1ncn[nH]1,O=C(O)c1nc[nH]n1,3.1,3.0
O=C(O)c1nnc[nH]1,O=C(O)c1nc[nH]n1,-1.5,-1.4
OC(O)=C1N=CN=N1,O=C(O)c1nc[nH]n1,-24.6,-24.7
O=C(O)C1N=CN=N1,O=C(O)c1nc[nH]n1,-30.7,-30.1